Conformers (calculated, gas phase, atoms numbered as in the SMILES, hydrogens last, ±0.4 kJ/mol)

CCC[C@](C)(c1nc(O)ns1)[C@@H]([C@@H](C)Br)S(=O)(=O)Nc1cn[nH]c1:

conformer	shape	relative energy (kJ/mol)
1	C1-C2-C3-C4 -179°; C2-C3-C4-C5 67°; C3-C4-C6-N7 -64°; N7-C8-O9-H35 -179°; C3-C4-C12-C13 -179°	0.0
2	C1-C2-C3-C4 174°; C2-C3-C4-C5 63°; C3-C4-C6-N7 127°; N7-C8-O9-H35 179°; C3-C4-C12-C13 -177°	3.7
3	C1-C2-C3-C4 177°; C2-C3-C4-C5 -63°; C3-C4-C6-N7 -157°; N7-C8-O9-H35 0°; C3-C4-C12-C13 48°	12.2
4	C1-C2-C3-C4 175°; C2-C3-C4-C5 59°; C3-C4-C6-N7 -35°; N7-C8-O9-H35 -178°; C3-C4-C12-C13 -50°; hydrogen bond N19-H···N7 2.02 Å	12.9
5	C1-C2-C3-C4 -177°; C2-C3-C4-C5 66°; C3-C4-C6-N7 -68°; N7-C8-O9-H35 180°; C3-C4-C12-C13 -177°	13.4

CCC[C@H](C)[C@]1(F)CC[C@H](C)C1:

conformer	shape	relative energy (kJ/mol)
1	C1-C2-C3-C4 -176°; C2-C3-C4-C5 -66°; C3-C4-C6-F7 59°	0.0
2	C1-C2-C3-C4 -58°; C2-C3-C4-C5 -58°; C3-C4-C6-F7 60°	1.2
3	C1-C2-C3-C4 -173°; C2-C3-C4-C5 -56°; C3-C4-C6-F7 -171°	3.0
4	C1-C2-C3-C4 -177°; C2-C3-C4-C5 62°; C3-C4-C6-F7 71°	4.9
5	C1-C2-C3-C4 -178°; C2-C3-C4-C5 -138°; C3-C4-C6-F7 -171°	6.4

CCC[C@H](C)[C@]1(F)CC[C@@H](C)C1:

conformer	shape	relative energy (kJ/mol)
1	C1-C2-C3-C4 -173°; C2-C3-C4-C5 -57°; C3-C4-C6-F7 66°	0.0
2	C1-C2-C3-C4 176°; C2-C3-C4-C5 -79°; C3-C4-C6-F7 -180°	0.7
3	C1-C2-C3-C4 -58°; C2-C3-C4-C5 -54°; C3-C4-C6-F7 66°	0.8
4	C1-C2-C3-C4 -178°; C2-C3-C4-C5 -72°; C3-C4-C6-F7 -64°	2.2
5	C1-C2-C3-C4 -72°; C2-C3-C4-C5 -79°; C3-C4-C6-F7 -179°	2.8

CCC[C@H](C)[C@@]1(F)CC[C@H](C)C1:

conformer	shape	relative energy (kJ/mol)
1	C1-C2-C3-C4 -173°; C2-C3-C4-C5 -62°; C3-C4-C6-F7 60°	0.0
2	C1-C2-C3-C4 -177°; C2-C3-C4-C5 -65°; C3-C4-C6-F7 -58°	1.0
3	C1-C2-C3-C4 -56°; C2-C3-C4-C5 -56°; C3-C4-C6-F7 62°	1.3
4	C1-C2-C3-C4 -175°; C2-C3-C4-C5 -59°; C3-C4-C6-F7 -172°	3.1
5	C1-C2-C3-C4 -175°; C2-C3-C4-C5 62°; C3-C4-C6-F7 71°	4.7

CCC[C@H](C)N(O)[C@]1(Br)C[C@H]2COC[C@H]2C[C@H]1/C=N\O:

conformer	shape	relative energy (kJ/mol)
1	C1-C2-C3-C4 -175°; C2-C3-C4-C5 58°; C3-C4-N6-O7 74°; C4-N6-O7-H32 -91°; C4-N6-C8-Br9 81°; N6 on C8 axial; Br9 on C8 equatorial; C12 on C11 equatorial; C14 on C15 axial; C18 on C17 axial	0.0
2	C1-C2-C3-C4 74°; C2-C3-C4-C5 62°; C3-C4-N6-O7 105°; C4-N6-O7-H32 81°; C4-N6-C8-Br9 -71°	8.2
3	C1-C2-C3-C4 -58°; C2-C3-C4-C5 -53°; C3-C4-N6-O7 63°; C4-N6-O7-H32 132°; C4-N6-C8-Br9 76°; hydrogen bond O7-H···O20 1.94 Å	10.4
4	C1-C2-C3-C4 -68°; C2-C3-C4-C5 82°; C3-C4-N6-O7 -58°; C4-N6-O7-H32 -71°; C4-N6-C8-Br9 52°; N6 on C8 axial; Br9 on C8 equatorial; C12 on C11 equatorial; C14 on C15 axial; C18 on C17 axial	18.5
5	C1-C2-C3-C4 -65°; C2-C3-C4-C5 72°; C3-C4-N6-O7 64°; C4-N6-O7-H32 109°; C4-N6-C8-Br9 73°; N6 on C8 axial; Br9 on C8 equatorial; C12 on C11 equatorial; C14 on C15 axial; C18 on C17 axial	20.7

CCC[C@H](C)N(O)[C@]1(Br)C[C@@H]2COC[C@H]2C[C@H]1/C=N/O:

conformer	shape	relative energy (kJ/mol)
1	C1-C2-C3-C4 60°; C2-C3-C4-C5 176°; C3-C4-N6-O7 57°; C4-N6-O7-H32 93°; C4-N6-C8-Br9 -84°; N6 on C8 equatorial; Br9 on C8 axial; C12 on C11 equatorial; C14 on C15 equatorial; C18 on C17 equatorial	0.0
2	C1-C2-C3-C4 -59°; C2-C3-C4-C5 -56°; C3-C4-N6-O7 61°; C4-N6-O7-H32 118°; C4-N6-C8-Br9 80°; N6 on C8 equatorial; Br9 on C8 axial; C12 on C11 equatorial; C14 on C15 equatorial; C18 on C17 equatorial	8.7
3	C1-C2-C3-C4 -172°; C2-C3-C4-C5 -58°; C3-C4-N6-O7 67°; C4-N6-O7-H32 -90°; C4-N6-C8-Br9 84°; N6 on C8 equatorial; Br9 on C8 axial; C12 on C11 equatorial; C14 on C15 equatorial; C18 on C17 equatorial	11.3
4	C1-C2-C3-C4 96°; C2-C3-C4-C5 -56°; C3-C4-N6-O7 61°; C4-N6-O7-H32 118°; C4-N6-C8-Br9 79°; N6 on C8 equatorial; Br9 on C8 axial; C12 on C11 equatorial; C14 on C15 equatorial; C18 on C17 equatorial	16.9